**Calculated reaction enthalpies from bond strengths (isolated molecules, 298.15 K, bond dissociation enthalpies in kcal/mol, from a machine-learned potential, ±0.5 kcal/mol)**

OB(O)Cc1ccsc1 + ClCl (chlorine) -> Cl (hydrogen chloride) + OB(O)C(Cl)c1ccsc1: ΔH -27.3 kcal/mol
  broken: H-C in OB(O)Cc1ccsc1 87.4, Cl-Cl in ClCl (chlorine) 57.8
  formed: H-Cl in Cl (hydrogen chloride) 103.0, C-Cl in OB(O)C(Cl)c1ccsc1 69.5

OB(O)N1CCCC1 + CCl (chloromethane) -> C (methane) + OB(O)N1CCC(Cl)C1: ΔH -7.0 kcal/mol
  broken: H-C in OB(O)N1CCCC1 99.9, C-Cl in CCl (chloromethane) 83.6
  formed: H-C in C (methane) 104.7, C-Cl in OB(O)N1CCC(Cl)C1 85.8